## Reaction thermochemistry (calculated, isolated molecules, 298.15 K, from a machine-learned potential, ±0.6 kcal/mol)

reaction: type; reaction enthalpy (kcal/mol); Gibbs energy of reaction (kcal/mol)
- CC(=O)c1cscc1N + chlorine (ClCl) -> CC(=O)c1csc(Cl)c1N + hydrogen chloride (Cl): chlorination of the aromatic ring; -26.6; -26.2
- CC(=O)c1cscc1N + hydroxylamine (NO) -> CC(=NO)c1cscc1N + water (O): oxime formation; -8.8; -7.7
- CC(C)(C)c1ccsc1 + nitric acid (O[N+](=O)[O-]) -> CC(C)(C)c1ccsc1[N+](=O)[O-] + water (O): nitration of the aromatic ring with nitric acid; -22.3; -20.2
- CC(C)(C)c1ccsc1 + nitric acid (O[N+](=O)[O-]) -> CC(C)(C)c1cscc1[N+](=O)[O-] + water (O): nitration of the aromatic ring with nitric acid; -24.3; -22.3
- CC(C)c1ccsc1 + chlorine (ClCl) -> CC(C)c1csc(Cl)c1 + hydrogen chloride (Cl): chlorination of the aromatic ring; -25.6; -25.2
- CC(C)c1ccsc1 + chlorine (ClCl) -> CC(C)c1cscc1Cl + hydrogen chloride (Cl): chlorination of the aromatic ring; -27.7; -27.1